Distorted molecules, calculated positions (Å), relaxed positions (Å), forces (meV/Å, ±9) and work on the way back, half of force times distance (meV). Atoms in the order of the SMILES, hydrogens last

## C#CC[C@@H]1C=CCC[C@@H]1c1cccs1

atom x y z x0 y0 z0 Fx Fy Fz work
C1 -2.171 2.682 1.627 -2.146 2.686 1.637 2493 -625 -2041 20
C2 -1.250 2.456 0.836 -1.264 2.460 0.847 -2800 706 2449 34
C3 -0.175 2.160 -0.056 -0.175 2.166 -0.082 465 208 -1722 23
C4 0.789 1.116 0.480 0.812 1.138 0.484 1800 1410 179 37
C5 2.011 0.951 -0.450 1.982 0.952 -0.443 -2667 3547 475 42
C6 2.619 -0.157 -0.611 2.632 -0.205 -0.593 1876 -4279 504 119
C7 2.293 -1.445 0.173 2.263 -1.461 0.139 -1369 158 -2146 56
C8 1.224 -1.188 1.237 1.238 -1.205 1.239 551 -828 836 12
C9 0.154 -0.177 0.849 0.147 -0.208 0.824 215 -1496 -2069 48
C10 -0.761 -0.713 -0.258 -0.774 -0.724 -0.246 -679 -52 947 10
C11 -2.100 -0.992 -0.043 -2.105 -0.997 -0.074 518 -674 -3179 50
C12 -2.771 -1.464 -1.250 -2.751 -1.461 -1.252 1804 462 -308 19
C13 -1.880 -1.499 -2.333 -1.898 -1.528 -2.313 -1166 321 3162 37
S14 -0.316 -1.036 -1.895 -0.316 -1.030 -1.884 366 336 339 3
H15 -2.929 2.877 2.323 -2.929 2.894 2.323 -468 130 354 1
H16 0.373 3.091 -0.302 0.363 3.090 -0.303 -145 -391 210 1
H17 -0.594 1.811 -1.020 -0.590 1.803 -1.024 130 109 362 -1
H18 1.182 1.556 1.414 1.186 1.547 1.429 -31 -168 -118 0
H19 2.331 1.832 -1.023 2.306 1.820 -1.008 -262 -280 292 7
H20 3.451 -0.243 -1.286 3.460 -0.258 -1.288 246 72 -247 1
H21 3.191 -1.888 0.563 3.161 -1.907 0.570 365 -34 390 -4
H22 1.910 -2.196 -0.596 1.883 -2.191 -0.579 405 790 903 4
H23 0.735 -2.147 1.540 0.779 -2.142 1.555 435 744 -170 10
H24 1.764 -0.786 2.115 1.748 -0.784 2.110 -370 -159 -120 3
H25 -0.481 -0.037 1.674 -0.500 -0.041 1.688 -877 257 1124 16
H26 -2.626 -0.886 0.844 -2.602 -0.850 0.874 -532 338 1631 24
H27 -3.812 -1.744 -1.333 -3.796 -1.724 -1.307 103 51 94 3
H28 -2.080 -1.837 -3.277 -2.111 -1.838 -3.322 -409 -651 -2128 55

Sum of the work: 630 meV. Energy above the relaxed shape: 620 meV

## [SiH3]C[C@@H](Br)Cc1ccccc1

atom x y z x0 y0 z0 Fx Fy Fz work
Si1 0.630 2.172 -2.747 0.630 2.172 -2.747 3 4 11 0
C2 0.942 1.166 -1.189 0.942 1.166 -1.189 2 0 -16 0
C3 0.966 -0.339 -1.382 0.966 -0.339 -1.382 -56 8 -16 0
Br4 2.386 -0.818 -2.658 2.386 -0.818 -2.658 -29 -20 49 0
C5 1.193 -1.138 -0.101 1.193 -1.138 -0.101 183 378 337 0
C6 0.058 -0.938 0.867 0.058 -0.938 0.867 -1841 -4691 -4839 0
C7 -1.145 -1.621 0.688 -1.145 -1.621 0.688 -554 -1144 -1089 0
C8 -2.218 -1.408 1.545 -2.218 -1.408 1.545 -189 -102 -30 0
C9 -2.103 -0.505 2.597 -2.103 -0.505 2.597 -1417 -4 771 0
C10 -0.906 0.178 2.787 -0.906 0.178 2.787 -6371 252 3837 0
C11 -0.114 -0.199 1.882 0.165 -0.039 1.927 13103 7203 1708 2443
H12 0.160 3.515 -2.351 0.160 3.515 -2.351 -3 -1 3 0
H13 -0.427 1.511 -3.540 -0.427 1.511 -3.540 -4 -7 -8 0
H14 1.840 2.321 -3.571 1.840 2.321 -3.571 5 1 -2 0
H15 0.136 1.395 -0.485 0.136 1.395 -0.485 8 4 25 0
H16 1.873 1.492 -0.719 1.873 1.492 -0.719 -10 -2 17 0
H17 0.056 -0.679 -1.875 0.056 -0.679 -1.875 12 4 0 0
H18 2.137 -0.825 0.347 2.137 -0.825 0.347 -22 39 57 0
H19 1.284 -2.193 -0.358 1.284 -2.193 -0.358 -85 -2 76 0
H20 -1.239 -2.332 -0.124 -1.239 -2.332 -0.124 -182 -104 -39 0
H21 -3.143 -1.949 1.394 -3.143 -1.949 1.394 51 31 11 0
H22 -2.936 -0.338 3.264 -2.936 -0.338 3.264 -189 -101 -15 0
H23 -0.807 0.878 3.606 -0.807 0.878 3.606 477 -73 -347 0
H24 1.095 0.494 2.079 1.095 0.494 2.079 -2891 -1669 -498 0

Sum of the work: 2443 meV. Energy above the relaxed shape: 2855 meV

## O=C=C(C[N+](=O)[O-])c1ccco1

atom x y z x0 y0 z0 Fx Fy Fz work
O1 0.421 -0.686 3.330 0.495 -0.548 3.374 531 613 2265 112
C2 0.382 -0.613 2.204 0.360 -0.576 2.228 -907 -2658 -1638 -59
C3 0.273 -0.783 0.836 0.234 -0.638 0.908 4499 4667 11684 671
C4 -0.296 -1.808 0.354 -0.223 -1.906 0.285 -2837 -9224 -3959 485
N5 -1.642 -1.628 -0.132 -1.684 -1.828 -0.115 -9392 -4035 -897 593
O6 -2.735 -1.665 0.901 -2.486 -1.586 0.767 5086 935 -3596 911
O7 -2.095 -2.118 -1.343 -1.947 -2.027 -1.291 3099 2545 4733 468
C8 0.401 0.406 0.397 0.443 0.537 0.083 640 10277 -15299 3089
C9 0.192 0.680 -1.281 0.206 0.773 -1.234 2635 1968 5571 241
C10 0.827 2.122 -1.485 0.617 2.128 -1.465 -6672 -6784 -13530 545
C11 0.903 2.620 -0.412 1.060 2.601 -0.278 5682 6272 15298 1411
O12 0.975 1.580 0.678 0.964 1.637 0.686 -233 861 2277 35
H13 -0.089 -2.727 0.905 -0.165 -2.747 0.972 -1378 133 974 84
H14 0.257 -2.192 -0.436 0.314 -2.123 -0.632 724 -13 -2782 293
H15 -0.266 0.029 -1.943 -0.223 0.086 -1.943 -704 -898 -1351 -41
H16 0.403 2.744 -2.429 0.578 2.672 -2.391 1879 -1640 2019 262
H17 1.572 3.612 0.096 1.456 3.545 0.046 -2652 -3016 -1768 299

Sum of the work: 9399 meV. Energy above the relaxed shape: 10699 meV